Calculated bonds broken and formed (gas phase, 298.15 K, bond dissociation enthalpies in kJ/mol, from a machine-learned potential, ±2 kJ/mol)

NC(=O)CNC(=O)NCC=O + [H][H] -> C=O + CNC(=O)NCC(N)=O; broken C-C in NC(=O)CNC(=O)NCC=O 326, H-H in [H][H] 435; formed C-H in C=O 368, C-H in CNC(=O)NCC(N)=O 393; ΔH 761 - 761 = 0 kJ/mol

CC(=O)Nc1cc(C(=O)O)[nH]n1 + S -> O=C(O)S + CC(=O)Nc1cc[nH]n1; broken C-C in CC(=O)Nc1cc(C(=O)O)[nH]n1 476, S-H in S 380; formed C-S in O=C(O)S 327, C-H in CC(=O)Nc1cc[nH]n1 500; ΔH 856 - 827 = 29 kJ/mol

COC(O)CCO + C -> CCC(O)OC + CO; broken C-C in COC(O)CCO 376, C-H in C 438; formed C-C in CCC(O)OC 381, C-H in CO 402; ΔH 814 - 783 = 31 kJ/mol